## Computed tautomeric equilibria (isolated molecules, 298.15 K, ±1.5 kJ/mol)

tautomer A: tautomer B | ΔH (A to B) (kJ/mol) | ΔG (A to B) (kJ/mol)
CS(=O)(=O)C(CCl)=C(O)NCF: CS(=O)(=O)C(CCl)C(=O)NCF | -46.1 | -52.7
CS(=O)(=O)C(CCl)C(O)=NCF: CS(=O)(=O)C(CCl)C(=O)NCF | -55.9 | -57.6
C=CCC(=N)C(C)O: C=CCC(N)C(C)=O | -20.0 | -21.9
C=CCC(N)C(=C)O: C=CCC(N)C(C)=O | -42.8 | -48.5
C=CCC(N)=C(C)O: C=CCC(N)C(C)=O | -25.4 | -26.4
C=CC=C(N)C(C)O: C=CCC(N)C(C)=O | -17.4 | -19.9